# Electron affinities of radicals, computed (gas phase, 298.15 K, machine-learned potential, ±1.9 kJ/mol)

radical: anion, electron affinity (kJ/mol)
- CC(=CC[O])N(C)C: CC(=CC[O-])N(C)C, 164.6